Computed reaction energies (gas phase, 298.15 K, from a machine-learned potential, ±0.7 kcal/mol)

reaction: heat of reaction (kcal/mol), Gibbs energy of reaction (kcal/mol)
- O=C(CCl)C1NCCC(SC2CCCCN2)O1 + Cl → CC(=O)C1NCCC(SC2CCCCN2)O1 + ClCl: 17.3, 16.8
- O=CCC(=O)CC(O)C[N+](=O)[O-] → O=CCC(=O)C=CC[N+](=O)[O-] + O: 12.5, 0.3
- CC(C)CC(C)CC(O)C#N → CC(C)CC(C)CC=O + C#N: 13.1, 1.8
- CC(=O)Oc1cc(Cl)c(F)s1 + Cl → CC(=O)Oc1ccc(F)s1 + ClCl: 25.5, 25.1
- CNC(=O)CC(=O)ON(C)C + O → CN(C)OC(=O)CC(=O)O + CN: 9.2, 8.8
- Cc1ccc(C2C(=O)NC2C=O)cc1Cl + Cl → Cc1ccc(C2C(=O)NC2C=O)cc1 + ClCl: 30.0, 28.7